Electron affinities of radicals (calculated, isolated molecules, 298.15 K, machine-learned potential, ±2 kJ/mol):

radical: anion; electron affinity (kJ/mol)
[NH]C(=O)C1COC(C(=O)OO)C1: [NH-]C(=O)C1COC(C(=O)OO)C1; 351
NC(=O)[C]1COC(C(=O)OO)C1: NC(=O)[C-]1COC(C(=O)OO)C1; 195
NC(=O)C1CO[C](C(=O)OO)C1: NC(=O)C1CO[C-](C(=O)OO)C1; 192
NC(=O)C1COC(C(=O)O[O])C1: NC(=O)C1COC(C(=O)O[O-])C1; 277
[NH]C(=O)C1COC(C(N)=O)C1: [NH-]C(=O)C1COC(C(N)=O)C1; 350
NC(=O)[C]1COC(C(N)=O)C1: NC(=O)[C-]1COC(C(N)=O)C1; 186
NC(=O)[C]1CC(C(N)=O)CO1: NC(=O)[C-]1CC(C(N)=O)CO1; 152
[NH]C(=O)C1CC(C(N)=O)CO1: [NH-]C(=O)C1CC(C(N)=O)CO1; 355
[NH]C(=O)C1COC(Cl)C1: [NH-]C(=O)C1COC(Cl)C1; 321
NC(=O)[C]1COC(Cl)C1: NC(=O)[C-]1COC(Cl)C1; 177
[NH]C(=O)C1COC(F)C1: [NH-]C(=O)C1COC(F)C1; 313
NC(=O)[C]1COC(F)C1: NC(=O)[C-]1COC(F)C1; 165